Isomers (calculated, isolated molecules, 298.15 K)

C6H5N3O (±0.02 eV)

| isomer | enthalpy above the lowest of these (eV) |
| --- | --- |
| N#CCc1cc(C=O)[nH]n1 | 0.234 |
| N#Cc1nccc(CO)n1 | 0.057 |
| CC(=O)c1cc(C#N)n[nH]1 | 0.017 |
| COc1nccc(C#N)n1 | 0.013 |
| N#Cc1ccnc(CO)n1 | 0.000 |

C11H22ClNS (±0.01 eV)

| isomer | enthalpy above the lowest of these (eV) |
| --- | --- |
| CC(C)(C)[C@@H]1C[C@@H](Cl)[C@H](N)CC[C@H]1S | 0.047 |
| CC(C)(C)[C@@H]1C[C@@H](Cl)[C@@H](N)CC[C@@H]1S | 0.034 |
| CC(C)(C)[C@@H]1C[C@@H](Cl)[C@@H](N)CC[C@H]1S | 0.020 |
| CC(C)(C)[C@@H]1C[C@@H](Cl)[C@H](N)CC[C@@H]1S | 0.000 |

C15H18O3 (±0.012 eV)

| isomer | enthalpy above the lowest of these (eV) |
| --- | --- |
| C=CO[C@@H](/C=C\CC(C)=O)c1ccc(OC)cc1 | 0.033 |
| C=CO[C@@H](/C=C/CC(C)=O)c1ccc(OC)cc1 | 0.000 |

C14H17NO3 (±0.012 eV)

| isomer | enthalpy above the lowest of these (eV) |
| --- | --- |
| C=C[C@@H](CC(=O)O)N/C=C\c1ccc(OC)cc1 | 0.032 |
| C=C[C@@H](CC(=O)O)N/C=C/c1ccc(OC)cc1 | 0.000 |

C14H19N5O2 (±0.013 eV)

| isomer | enthalpy above the lowest of these (eV) |
| --- | --- |
| O[C@@H]1CC[C@@H](Oc2ccnnc2)CN(Cc2cn[nH]c2)C1 | 0.017 |
| O[C@@H]1CC[C@H](Oc2ccnnc2)CN(Cc2cn[nH]c2)C1 | 0.000 |

C9H13ClO (±0.009 eV)

| isomer | enthalpy above the lowest of these (eV) |
| --- | --- |
| C=C[C@@H](Cl)OC/C=C/C1CC1 | 0.033 |
| C=C[C@@H](Cl)OC/C=C\C1CC1 | 0.000 |

C6H10F3NO2 (±0.02 eV)

| isomer | enthalpy above the lowest of these (eV) |
| --- | --- |
| CON1CCO[C@@H](C(F)(F)F)C1 | 2.447 |
| ON[C@@H]1C[C@H](C(F)(F)F)CCO1 | 1.641 |
| COCCOC(=N)CC(F)(F)F | 0.984 |
| CO/C(CC(F)(F)F)=N/CCO | 0.808 |
| CN(C)C[C@@H](C(=O)O)C(F)(F)F | 0.042 |
| CN(CC(F)(F)F)C(=O)CCO | 0.000 |

C8H7N7O2S2 (±0.013 eV)

| isomer | enthalpy above the lowest of these (eV) |
| --- | --- |
| O=C([C@@H](/C=N\O)c1nnsn1)N1CCc2nsnc21 | 0.023 |
| O=C([C@@H](/C=N/O)c1nnsn1)N1CCc2nsnc21 | 0.000 |